Conformers, calculated (gas phase, atoms numbered as in the SMILES, hydrogens last, machine-learned potential, ±0.4 kJ/mol)

O=Cc1cc(O)on1:

{"conformer": "1", "shape": "O1-C2-C3-C4 1°; C4-C5-O6-H11 180°", "relative_energy_kj_per_mol": 0.0}
{"conformer": "2", "shape": "O1-C2-C3-C4 0°; C4-C5-O6-H11 0°", "relative_energy_kj_per_mol": 4.6}
{"conformer": "3", "shape": "O1-C2-C3-C4 179°; C4-C5-O6-H11 179°", "relative_energy_kj_per_mol": 18.5}
{"conformer": "4", "shape": "O1-C2-C3-C4 -180°; C4-C5-O6-H11 0°", "relative_energy_kj_per_mol": 25.3}

O=C(CCO)[C@@H](Cl)c1nnno1:

{"conformer": "1", "shape": "O1-C2-C3-C4 10°; C2-C3-C4-O5 -66°; C3-C4-O5-H17 70°; O1-C2-C6-Cl7 145°; C2-C6-C8-N9 -21°; hydrogen bond O5-H···O1 2.22 Å", "relative_energy_kj_per_mol": 0.0}
{"conformer": "2", "shape": "O1-C2-C3-C4 -7°; C2-C3-C4-O5 -62°; C3-C4-O5-H17 75°; O1-C2-C6-Cl7 -139°; C2-C6-C8-N9 114°; hydrogen bond O5-H···O1 2.30 Å", "relative_energy_kj_per_mol": 0.5}
{"conformer": "3", "shape": "O1-C2-C3-C4 -76°; C2-C3-C4-O5 -61°; C3-C4-O5-H17 172°; O1-C2-C6-Cl7 -120°; C2-C6-C8-N9 107°", "relative_energy_kj_per_mol": 2.0}
{"conformer": "4", "shape": "O1-C2-C3-C4 65°; C2-C3-C4-O5 61°; C3-C4-O5-H17 -169°; O1-C2-C6-Cl7 114°; C2-C6-C8-N9 99°", "relative_energy_kj_per_mol": 2.9}
{"conformer": "5", "shape": "O1-C2-C3-C4 -12°; C2-C3-C4-O5 66°; C3-C4-O5-H17 -68°; O1-C2-C6-Cl7 111°; C2-C6-C8-N9 -68°; hydrogen bond O5-H···O1 2.20 Å", "relative_energy_kj_per_mol": 6.3}

CC(=O)[C@@]12NCS[C@@]1(N)C[C@@](C(=O)O)(C(F)F)C[C@@H]2NO:

{"conformer": "1", "shape": "C1-C2-C4-N5 59°; S7-C8-N9-H28 67°; C10-C11-C12-O13 43°; C11-C12-O14-H32 -176°; C10-C11-C15-F16 65°; C2 on C4 axial; N5 on C4 equatorial; S7 on C8 equatorial; N9 on C8 axial; C12 on C11 axial; C15 on C11 equatorial; N20 on C19 axial; hydrogen bond N5-H···O21 2.09 Å; hydrogen bond N20-H···N9 2.11 Å", "relative_energy_kj_per_mol": 0.0}
{"conformer": "2", "shape": "C1-C2-C4-N5 26°; S7-C8-N9-H28 -32°; C10-C11-C12-O13 174°; C11-C12-O14-H32 175°; C10-C11-C15-F16 58°; C2 on C4 axial; N5 on C4 equatorial; S7 on C8 equatorial; N9 on C8 axial; C12 on C11 axial; C15 on C11 equatorial; N20 on C19 axial; hydrogen bond O21-H···N9 1.80 Å", "relative_energy_kj_per_mol": 7.9}
{"conformer": "3", "shape": "C1-C2-C4-N5 18°; S7-C8-N9-H28 95°; C10-C11-C12-O13 -4°; C11-C12-O14-H32 -10°; C10-C11-C15-F16 177°; C2 on C4 axial; N5 on C4 equatorial; S7 on C8 equatorial; N9 on C8 axial; C12 on C11 axial; C15 on C11 equatorial; N20 on C19 axial; hydrogen bond N5-H···O21 2.06 Å; hydrogen bond N9-H···O13 2.13 Å; hydrogen bond N20-H···N9 2.01 Å", "relative_energy_kj_per_mol": 10.9}
{"conformer": "4", "shape": "C1-C2-C4-N5 -159°; S7-C8-N9-H28 -93°; C10-C11-C12-O13 127°; C11-C12-O14-H32 -2°; C10-C11-C15-F16 77°; hydrogen bond O14-H···N9 1.69 Å; hydrogen bond O21-H···N5 2.24 Å", "relative_energy_kj_per_mol": 18.8}
{"conformer": "5", "shape": "C1-C2-C4-N5 41°; S7-C8-N9-H28 45°; C10-C11-C12-O13 12°; C11-C12-O14-H32 -13°; C10-C11-C15-F16 -180°; C2 on C4 axial; N5 on C4 equatorial; S7 on C8 equatorial; N9 on C8 axial; C12 on C11 axial; C15 on C11 equatorial; N20 on C19 axial; hydrogen bond N9-H···O13 2.15 Å", "relative_energy_kj_per_mol": 22.3}

CC(=O)[C@@]12NCS[C@@]1(N)C[C@](C(=O)O)(C(F)F)C[C@@H]2NO:

{"conformer": "1", "shape": "C1-C2-C4-N5 34°; S7-C8-N9-H28 147°; C10-C11-C12-O13 129°; C11-C12-O14-H32 179°; C10-C11-C15-F16 177°; hydrogen bond O21-H···N5 2.24 Å", "relative_energy_kj_per_mol": 0.0}
{"conformer": "2", "shape": "C1-C2-C4-N5 32°; S7-C8-N9-H28 -29°; C10-C11-C12-O13 130°; C11-C12-O14-H32 179°; C10-C11-C15-F16 178°", "relative_energy_kj_per_mol": 2.0}
{"conformer": "3", "shape": "C1-C2-C4-N5 -153°; S7-C8-N9-H28 62°; C10-C11-C12-O13 115°; C11-C12-O14-H32 180°; C10-C11-C15-F16 42°; C2 on C4 axial; N5 on C4 equatorial; S7 on C8 equatorial; N9 on C8 axial; C12 on C11 equatorial; C15 on C11 axial; N20 on C19 axial", "relative_energy_kj_per_mol": 9.1}
{"conformer": "4", "shape": "C1-C2-C4-N5 63°; S7-C8-N9-H28 72°; C10-C11-C12-O13 122°; C11-C12-O14-H32 178°; C10-C11-C15-F16 -67°", "relative_energy_kj_per_mol": 10.5}
{"conformer": "5", "shape": "C1-C2-C4-N5 -146°; S7-C8-N9-H28 65°; C10-C11-C12-O13 -32°; C11-C12-O14-H32 177°; C10-C11-C15-F16 43°; C2 on C4 axial; N5 on C4 equatorial; S7 on C8 equatorial; N9 on C8 axial; C12 on C11 equatorial; C15 on C11 axial; N20 on C19 axial; hydrogen bond N20-H···N9 2.12 Å", "relative_energy_kj_per_mol": 20.8}

CC(=O)[C@@]12NCS[C@]1(N)C[C@@](C(=O)O)(C(F)F)C[C@@H]2NO:

{"conformer": "1", "shape": "C1-C2-C4-N5 7°; S7-C8-N9-H28 -168°; C10-C11-C12-O13 -146°; C11-C12-O14-H32 179°; C10-C11-C15-F16 -59°; C2 on C4 axial; N5 on C4 equatorial; S7 on C8 axial; N9 on C8 equatorial; C12 on C11 axial; C15 on C11 equatorial; N20 on C19 axial; hydrogen bond N20-H···O13 2.21 Å", "relative_energy_kj_per_mol": 0.0}
{"conformer": "2", "shape": "C1-C2-C4-N5 164°; S7-C8-N9-H28 -179°; C10-C11-C12-O13 15°; C11-C12-O14-H32 -178°; C10-C11-C15-F16 -56°", "relative_energy_kj_per_mol": 0.7}
{"conformer": "3", "shape": "C1-C2-C4-N5 -10°; S7-C8-N9-H28 -70°; C10-C11-C12-O13 50°; C11-C12-O14-H32 17°; C10-C11-C15-F16 179°; C2 on C4 axial; N5 on C4 equatorial; S7 on C8 axial; N9 on C8 equatorial; C12 on C11 axial; C15 on C11 equatorial; N20 on C19 axial; hydrogen bond N5-H···O21 2.07 Å", "relative_energy_kj_per_mol": 2.9}
{"conformer": "4", "shape": "C1-C2-C4-N5 171°; S7-C8-N9-H28 56°; C10-C11-C12-O13 59°; C11-C12-O14-H32 33°; C10-C11-C15-F16 -172°; hydrogen bond N5-H···O3 1.98 Å; hydrogen bond N20-H···N5 2.07 Å", "relative_energy_kj_per_mol": 11.4}
{"conformer": "5", "shape": "C1-C2-C4-N5 162°; S7-C8-N9-H28 48°; C10-C11-C12-O13 33°; C11-C12-O14-H32 -172°; C10-C11-C15-F16 -56°", "relative_energy_kj_per_mol": 13.9}

C[S@@](=O)[C@@H](O)/C=C/CCO:

{"conformer": "1", "shape": "C1-S2-C4-O5 -71°; S2-C4-O5-H15 -36°; S2-C4-C6-C7 98°; C6-C7-C8-C9 110°; C7-C8-C9-O10 -62°; hydrogen bond O5-H···O3 2.02 Å", "relative_energy_kj_per_mol": 0.0}
{"conformer": "2", "shape": "C1-S2-C4-O5 -71°; S2-C4-O5-H15 -36°; S2-C4-C6-C7 97°; C6-C7-C8-C9 122°; C7-C8-C9-O10 62°; hydrogen bond O5-H···O3 2.01 Å", "relative_energy_kj_per_mol": 3.2}
{"conformer": "3", "shape": "C1-S2-C4-O5 -72°; S2-C4-O5-H15 -35°; S2-C4-C6-C7 97°; C6-C7-C8-C9 6°; C7-C8-C9-O10 63°; hydrogen bond O5-H···O3 2.00 Å", "relative_energy_kj_per_mol": 3.3}
{"conformer": "4", "shape": "C1-S2-C4-O5 -70°; S2-C4-O5-H15 -37°; S2-C4-C6-C7 -116°; C6-C7-C8-C9 114°; C7-C8-C9-O10 62°; hydrogen bond O5-H···O3 2.00 Å", "relative_energy_kj_per_mol": 3.5}
{"conformer": "5", "shape": "C1-S2-C4-O5 -72°; S2-C4-O5-H15 -35°; S2-C4-C6-C7 97°; C6-C7-C8-C9 114°; C7-C8-C9-O10 175°; hydrogen bond O5-H···O3 2.00 Å", "relative_energy_kj_per_mol": 5.5}